Calculated conformers (isolated molecules, atoms numbered as in the SMILES, hydrogens last, machine-learned potential, ±0.1 kcal/mol)

FC(F)(F)[C@H]1CSCN[C@@H]1NCc1ncccn1:

conformer	shape	ΔE (kcal/mol)
1	F1-C2-C5-C6 -76°; N9-C10-N11-C12 51°; C10-N11-C12-C13 -82°; N11-C12-C13-N14 -25°; C2 on C5 equatorial; N11 on C10 equatorial	0.00
2	F1-C2-C5-C6 42°; N9-C10-N11-C12 60°; C10-N11-C12-C13 -166°; N11-C12-C13-N14 29°; C2 on C5 equatorial; N11 on C10 equatorial	1.03
3	F1-C2-C5-C6 46°; N9-C10-N11-C12 140°; C10-N11-C12-C13 -156°; N11-C12-C13-N14 -158°; C2 on C5 equatorial; N11 on C10 equatorial	3.24
4	F1-C2-C5-C6 170°; N9-C10-N11-C12 131°; C10-N11-C12-C13 -68°; N11-C12-C13-N14 111°; C2 on C5 equatorial; N11 on C10 equatorial	3.44
5	F1-C2-C5-C6 -68°; N9-C10-N11-C12 68°; C10-N11-C12-C13 66°; N11-C12-C13-N14 36°	3.81

FC(F)(F)[C@H]1CSCc2cnnnc21:

conformer	shape	ΔE (kcal/mol)
1	F1-C2-C5-C6 167°	0.00
2	F1-C2-C5-C6 -71°	0.99
3	F1-C2-C5-C6 -59°	1.94

FC(F)(F)[C@H]1NCC[C@H]2CCCCC[C@H]2CS1:

conformer	shape	ΔE (kcal/mol)
1	F1-C2-C5-N6 54°	0.00
2	F1-C2-C5-N6 -54°	0.45
3	F1-C2-C5-N6 -66°	1.19
4	F1-C2-C5-N6 55°	1.21